Electron affinities of radicals (computed, isolated molecules, 298.15 K, ±0.5 kcal/mol):

| radical | anion | electron affinity (kcal/mol) |
| --- | --- | --- |
| [CH2]C(=O)OCC=CS | [CH2-]C(=O)OCC=CS | 46.4 |
| [CH2]C(=O)OCC=CO | [CH2-]C(=O)OCC=CO | 52.2 |
| CC(=O)OCC=C[O] | CC(=O)OCC=C[O-] | 52.9 |
| CC(=O)OCC=C[S] | CC(=O)OCC=C[S-] | 57.0 |